# Enthalpies of isomers, computed (gas phase, 298.15 K)

## C6H8F2O (±0.008 eV)

isomer,relative enthalpy (eV)
C=C[C@H](F)OC/C=C/F,0.000
C=C[C@H](F)OC/C=C\F,0.016

## C8H13NO4 (±0.02 eV)

isomer,relative enthalpy (eV)
COC(CCC#N)(OC)OC(C)=O,0.000
COC(=O)COC(=O)[C@H](N)C1CC1,0.176
CC(=O)[C@]1(C(=O)O)O[C@@H]1NC(C)C,0.198

## C20H24N2OS (±0.015 eV)

isomer,relative enthalpy (eV)
CN[C@H]1CS[C@H]2CN[C@@H]3C[C@@]32[C@@H]1COc1ccc2ccccc2c1,0.000
CN[C@H]1CS[C@H]2CN[C@H]3C[C@]32[C@H]1COc1ccc2ccccc2c1,0.050
CN[C@H]1CS[C@H]2CN[C@@H]3C[C@@]32[C@H]1COc1ccc2ccccc2c1,0.124

## C3H7NS (±0.007 eV)

isomer,relative enthalpy (eV)
C/C(S)=C/N,0.000
C/C(S)=C\N,0.092

## C5H12BNO4 (±0.02 eV)

isomer,relative enthalpy (eV)
C[C@H](CN)OC(=O)CB(O)O,0.000
CC(=O)O[C@H](CN)CB(O)O,0.242
O=C(CCCO)NCB(O)O,0.370
COC(=O)C[C@H](CN)B(O)O,0.471
COCCNC(=O)CB(O)O,0.546
CN(C)[C@H](CB(O)O)C(=O)O,0.557
CN(C)COC(=O)CB(O)O,0.614
CC(=O)CC[C@](N)(O)B(O)O,0.636
CN(CB(O)O)C(=O)CCO,0.710
CN(C)CC(=O)OCB(O)O,1.059
CO/C(CB(O)O)=N/CCO,1.275
COC/C(=N\CB(O)O)OC,2.014

## C11H15BrF3NO5 (±0.013 eV)

isomer,relative enthalpy (eV)
COC(=O)[C@](C)(Br)[C@@H]1C[C@](CO)(OC(F)(F)F)[C@H]1C(N)=O,0.000
COC(=O)[C@](C)(Br)[C@H]1C[C@@](CO)(OC(F)(F)F)[C@@H]1C(N)=O,0.018
COC(=O)[C@](C)(Br)[C@H]1C[C@](CO)(OC(F)(F)F)[C@@H]1C(N)=O,0.106
COC(=O)[C@](C)(Br)[C@H]1C[C@](CO)(OC(F)(F)F)[C@H]1C(N)=O,0.253

## C9H19NO (±0.009 eV)

isomer,relative enthalpy (eV)
C[C@H]1CNCO[C@H]1C(C)(C)C,0.000
C[C@H]1CNCO[C@@H]1C(C)(C)C,0.133

## C10H10O3 (±0.01 eV)

isomer,relative enthalpy (eV)
O=C(O)C/C=C/c1cccc(O)c1,0.000
O=C(O)C/C=C\c1cccc(O)c1,0.027